Tautomers, calculated (isolated molecules, 298.15 K, machine-learned potential, ±3 kJ/mol)

tautomer A,tautomer B,ΔH (A to B) (kJ/mol),ΔG (A to B) (kJ/mol)
CC(=O)Oc1cccc(NC(O)=C=[N+]([O-])O)c1,CC(=O)Oc1cccc(NC(=O)C[N+](=O)[O-])c1,-227.3,-226.9
C=C(O)Oc1cccc(N=C(O)C=[N+]([O-])O)c1,CC(=O)Oc1cccc(NC(=O)C[N+](=O)[O-])c1,-179.1,-182.9
C=C(O)Oc1cccc(NC(O)=C[N+](=O)[O-])c1,CC(=O)Oc1cccc(NC(=O)C[N+](=O)[O-])c1,-144.0,-149.6
C=C(O)Oc1cccc(NC(=O)C[N+](=O)[O-])c1,CC(=O)Oc1cccc(NC(=O)C[N+](=O)[O-])c1,-103.4,-105.2
C=C(C)C=C(O)Cc1ccc(N)cc1,C=C(C)CC(=O)Cc1ccc(N)cc1,-29.8,-31.7
CC(C)=CC(=O)Cc1ccc(N)cc1,C=C(C)CC(=O)Cc1ccc(N)cc1,9.4,11.2
CC(C)=CC(O)=Cc1ccc(N)cc1,C=C(C)CC(=O)Cc1ccc(N)cc1,-22.1,-22.1
C=C(C)CC(O)=Cc1ccc(N)cc1,C=C(C)CC(=O)Cc1ccc(N)cc1,-29.6,-31.2
CC(C)=c1ccc2c(c1)C(C(N)=O)C=CC=2,CC(C)c1ccc2cccc(C(N)=O)c2c1,-153.3,-146.5
CC(C)=c1ccc2c(c1)C(C(=N)O)C=CC=2,CC(C)c1ccc2cccc(C(N)=O)c2c1,-206.1,-201.9
CC(C)c1ccc2cccc(C(=N)O)c2c1,CC(C)c1ccc2cccc(C(N)=O)c2c1,-60.8,-61.3
CC(C)=c1ccc2cccc(=C(N)O)c2c1,CC(C)c1ccc2cccc(C(N)=O)c2c1,-201.7,-197.9